Geometry, computed (isolated molecules, Å, at the energy minimum)

14
C6H7Cl
C -0.695 -0.770 -0.203
H 1.937 -2.760 0.310
H -1.914 2.319 0.617
H 1.227 1.261 -0.491
C 1.484 -2.190 -0.486
C -1.875 1.278 0.330
H -1.655 -1.243 -0.383
C 0.617 1.311 0.411
H 1.175 0.810 1.202
Cl 2.339 -2.294 -1.997
H -2.813 0.768 0.161
C 0.398 -1.485 -0.348
H 0.480 2.354 0.686
C -0.704 0.641 0.190

Structure: C=C(C)C=C=CCl